Torsional energies, computed (isolated molecules, the rest relaxed at each angle, atoms numbered as in the SMILES, hydrogens last, from a machine-learned potential, ±0.4 kJ/mol)

**C=Cc1ncccn1**

| C1-C2-C3-N4 angle (degrees) | torsional energy (kJ/mol) |
| --- | --- |
| 0 | 0 |
| 60 | 19 |
| 120 | 18 |
| 180 | 0 |
| 240 | 18 |
| 300 | 19 |

**O=C(O)c1ccco1**

| O1-C2-C4-C5 angle (degrees) | torsional energy (kJ/mol) |
| --- | --- |
| 0 | 0 |
| 60 | 21 |
| 120 | 19 |
| 180 | 0 |
| 240 | 19 |
| 300 | 21 |

**CSCN=C=O**

| S2-C3-N4-C5 angle (degrees) | torsional energy (kJ/mol) |
| --- | --- |
| 0 | 0 |
| 60 | 1 |
| 120 | 5 |
| 180 | 7 |
| 240 | 5 |
| 300 | 1 |